**Calculated conformers (isolated molecules, atoms numbered as in the SMILES, hydrogens last, from a machine-learned potential, ±0.4 kJ/mol)**

C[Si](C)(C)[C@H](O)[C@H]1CN[C@H]2NCC[C@H]2C1:

conformer,shape,relative energy (kJ/mol)
1,C1-Si2-C5-O6 65°; Si2-C5-O6-H26 -141°; Si2-C5-C7-C8 80°; hydrogen bond O6-H···N9 2.10 Å,0.0
2,C1-Si2-C5-O6 -63°; Si2-C5-O6-H26 -109°; Si2-C5-C7-C8 69°; hydrogen bond O6-H···N9 1.98 Å,2.6
3,C1-Si2-C5-O6 52°; Si2-C5-O6-H26 172°; Si2-C5-C7-C8 62°,4.2
4,C1-Si2-C5-O6 75°; Si2-C5-O6-H26 60°; Si2-C5-C7-C8 -178°,4.5
5,C1-Si2-C5-O6 170°; Si2-C5-O6-H26 170°; Si2-C5-C7-C8 -78°,7.1

C[Si](C)(C)[C@H](O)[C@H]1CN[C@@H]2NCC[C@H]2C1:

conformer,shape,relative energy (kJ/mol)
1,C1-Si2-C5-O6 -41°; Si2-C5-O6-H26 54°; Si2-C5-C7-C8 179°; C5 on C7 equatorial; N11 on C10 equatorial; C13 on C14 equatorial,0.0
2,C1-Si2-C5-O6 45°; Si2-C5-O6-H26 -52°; Si2-C5-C7-C8 62°; C5 on C7 equatorial; N11 on C10 equatorial; C13 on C14 equatorial,1.9
3,C1-Si2-C5-O6 -161°; Si2-C5-O6-H26 -66°; Si2-C5-C7-C8 -177°; C5 on C7 equatorial; N11 on C10 equatorial; C13 on C14 equatorial,4.2
4,C1-Si2-C5-O6 -72°; Si2-C5-O6-H26 162°; Si2-C5-C7-C8 58°; C5 on C7 equatorial; N11 on C10 equatorial; C13 on C14 equatorial,6.2
5,C1-Si2-C5-O6 -39°; Si2-C5-O6-H26 174°; Si2-C5-C7-C8 -56°; C5 on C7 equatorial; N11 on C10 equatorial; C13 on C14 equatorial,6.3

C[Si](C)(C)[C@H](O)[C@@H]1CN[C@H]2NCC[C@@H]2C1:

conformer,shape,relative energy (kJ/mol)
1,C1-Si2-C5-O6 46°; Si2-C5-O6-H26 169°; Si2-C5-C7-C8 50°; C5 on C7 equatorial; N11 on C10 equatorial; C13 on C14 equatorial,0.0
2,C1-Si2-C5-O6 45°; Si2-C5-O6-H26 -55°; Si2-C5-C7-C8 -171°; C5 on C7 equatorial; N11 on C10 equatorial; C13 on C14 equatorial,0.7
3,C1-Si2-C5-O6 171°; Si2-C5-O6-H26 167°; Si2-C5-C7-C8 49°; C5 on C7 equatorial; N11 on C10 equatorial; C13 on C14 equatorial,1.3
4,C1-Si2-C5-O6 -40°; Si2-C5-O6-H26 53°; Si2-C5-C7-C8 -58°; C5 on C7 equatorial; N11 on C10 equatorial; C13 on C14 equatorial,1.4

C[Si](C)(C)[C@H](O)C[C@H]1CCCC[C@H]1NC(F)F:

conformer,shape,relative energy (kJ/mol)
1,C1-Si2-C5-O6 -53°; Si2-C5-O6-H28 62°; Si2-C5-C7-C8 -173°; C5-C7-C8-C9 86°; C12-C13-N14-C15 -179°; C7 on C8 axial; N14 on C13 equatorial,0.0
2,C1-Si2-C5-O6 -55°; Si2-C5-O6-H28 55°; Si2-C5-C7-C8 175°; C5-C7-C8-C9 53°; C12-C13-N14-C15 -86°; C7 on C8 axial; N14 on C13 equatorial,8.5
3,C1-Si2-C5-O6 -65°; Si2-C5-O6-H28 -65°; Si2-C5-C7-C8 -93°; C5-C7-C8-C9 169°; C12-C13-N14-C15 -130°; C7 on C8 equatorial; N14 on C13 axial,9.1
4,C1-Si2-C5-O6 52°; Si2-C5-O6-H28 63°; Si2-C5-C7-C8 52°; C5-C7-C8-C9 62°; C12-C13-N14-C15 -161°; C7 on C8 axial; N14 on C13 equatorial,13.4
5,C1-Si2-C5-O6 63°; Si2-C5-O6-H28 -60°; Si2-C5-C7-C8 -153°; C5-C7-C8-C9 -40°; C12-C13-N14-C15 -84°; C7 on C8 equatorial; N14 on C13 axial,14.1

C[Si](C)(C)[C@H](O)C[C@H]1CCCC[C@@H]1NC(F)F:

conformer,shape,relative energy (kJ/mol)
1,C1-Si2-C5-O6 -66°; Si2-C5-O6-H28 -61°; Si2-C5-C7-C8 177°; C5-C7-C8-C9 65°; C12-C13-N14-C15 91°; C7 on C8 equatorial; N14 on C13 equatorial,0.0
2,C1-Si2-C5-O6 -54°; Si2-C5-O6-H28 57°; Si2-C5-C7-C8 -167°; C5-C7-C8-C9 -68°; C12-C13-N14-C15 92°; C7 on C8 equatorial; N14 on C13 equatorial,2.6
3,C1-Si2-C5-O6 56°; Si2-C5-O6-H28 -53°; Si2-C5-C7-C8 177°; C5-C7-C8-C9 62°; C12-C13-N14-C15 114°; C7 on C8 equatorial; N14 on C13 equatorial,3.9
4,C1-Si2-C5-O6 60°; Si2-C5-O6-H28 54°; Si2-C5-C7-C8 71°; C5-C7-C8-C9 94°; C12-C13-N14-C15 93°; C7 on C8 equatorial; N14 on C13 equatorial,5.3
5,C1-Si2-C5-O6 60°; Si2-C5-O6-H28 171°; Si2-C5-C7-C8 176°; C5-C7-C8-C9 62°; C12-C13-N14-C15 83°; C7 on C8 equatorial; N14 on C13 equatorial,9.4

C[Si](C)(C)[C@H](O)C[C@@H]1CCCC[C@H]1NC(F)F:

conformer,shape,relative energy (kJ/mol)
1,C1-Si2-C5-O6 69°; Si2-C5-O6-H28 56°; Si2-C5-C7-C8 -157°; C5-C7-C8-C9 -59°; C12-C13-N14-C15 -107°; C7 on C8 axial; N14 on C13 axial,0.0
2,C1-Si2-C5-O6 62°; Si2-C5-O6-H28 -60°; Si2-C5-C7-C8 -158°; C5-C7-C8-C9 -63°; C12-C13-N14-C15 -70°; C7 on C8 axial; N14 on C13 axial,0.1
3,C1-Si2-C5-O6 -179°; Si2-C5-O6-H28 -58°; Si2-C5-C7-C8 -157°; C5-C7-C8-C9 -63°; C12-C13-N14-C15 -157°; C7 on C8 axial; N14 on C13 axial,0.8
4,C1-Si2-C5-O6 -180°; Si2-C5-O6-H28 160°; Si2-C5-C7-C8 171°; C5-C7-C8-C9 -176°; C12-C13-N14-C15 178°; C7 on C8 axial; N14 on C13 axial,1.3
5,C1-Si2-C5-O6 59°; Si2-C5-O6-H28 57°; Si2-C5-C7-C8 60°; C5-C7-C8-C9 -165°; C12-C13-N14-C15 -161°; C7 on C8 axial; N14 on C13 axial,1.7